Effects of one substituent, calculated (isolated molecules, 298.15 K, machine-learned potential, ±0.02 eV)

Bond dissociation enthalpy

| substituent | molecule | product | bond dissociation enthalpy (eV) |
| --- | --- | --- | --- |
| ethyl | CCc1nccc(O)n1 | CCc1nc[c]c(O)n1 + [H] | 5.041 |
| 4-pyridyl | Oc1ccnc(-c2ccncc2)n1 | Oc1[c]cnc(-c2ccncc2)n1 + [H] | 5.056 |
| acetyl | CC(=O)c1nccc(O)n1 | CC(=O)c1nc[c]c(O)n1 + [H] | 5.039 |
| carbamoyl | NC(=O)c1nccc(O)n1 | NC(=O)c1nc[c]c(O)n1 + [H] | 5.049 |
| cyano | N#Cc1nccc(O)n1 | N#Cc1nc[c]c(O)n1 + [H] | 5.062 |
| dimethylamino | CN(C)c1nccc(O)n1 | CN(C)c1nc[c]c(O)n1 + [H] | 5.094 |
| ethynyl | C#Cc1nccc(O)n1 | C#Cc1nc[c]c(O)n1 + [H] | 5.047 |
| acetoxy | CC(=O)Oc1nccc(O)n1 | CC(=O)Oc1nc[c]c(O)n1 + [H] | 5.084 |
| amino | Nc1nccc(O)n1 | Nc1nc[c]c(O)n1 + [H] | 5.095 |
| hydroxy | Oc1ccnc(O)n1 | Oc1[c]cnc(O)n1 + [H] | 5.102 |
| mercapto | Oc1ccnc(S)n1 | Oc1[c]cnc(S)n1 + [H] | 5.069 |
| H | Oc1ccncn1 | Oc1[c]cncn1 + [H] | 5.024 |

| substituent | molecule | product | bond dissociation enthalpy (eV) |
| --- | --- | --- | --- |
| tert-butyl | C#CC(C)CCC(C)(C)C | C#CC(C)[CH]CC(C)(C)C + [H] | 4.312 |
| chloro | C#CC(C)CCCl | C#CC(C)[CH]CCl + [H] | 4.324 |
| acetoxy | C#CC(C)CCOC(C)=O | C#CC(C)[CH]COC(C)=O + [H] | 4.399 |
| bromo | C#CC(C)CCBr | C#CC(C)[CH]CBr + [H] | 4.235 |
| methoxycarbonyl | C#CC(C)CCC(=O)OC | C#CC(C)[CH]CC(=O)OC + [H] | 4.389 |
| methylsulfonyl | C#CC(C)CCS(C)(=O)=O | C#CC(C)[CH]CS(C)(=O)=O + [H] | 4.298 |
| aminomethyl | C#CC(C)CCCN | C#CC(C)[CH]CCN + [H] | 4.322 |
| carboxy | C#CC(C)CCC(=O)O | C#CC(C)[CH]CC(=O)O + [H] | 4.390 |
| methylthio | C#CC(C)CCSC | C#CC(C)[CH]CSC + [H] | 4.295 |
| isopropyl | C#CC(C)CCC(C)C | C#CC(C)[CH]CC(C)C + [H] | 4.314 |
| formyl | C#CC(C)CCC=O | C#CC(C)[CH]CC=O + [H] | 4.371 |
| nitro | C#CC(C)CC[N+](=O)[O-] | C#CC(C)[CH]C[N+](=O)[O-] + [H] | 4.363 |

Loss of water

| substituent | molecule | product | reaction enthalpy (eV) |
| --- | --- | --- | --- |
| benzyl | CC(C)(C)C(N)(O)CCc1ccccc1 | CC(C)(C)C(N)=CCc1ccccc1 + O | 0.418 |
| dihydroxyboryl | CC(C)(C)C(N)(O)CB(O)O | CC(C)(C)C(N)=CB(O)O + O | 0.374 |
| H | CC(C)(C)C(C)(N)O | C=C(N)C(C)(C)C + O | 0.548 |
| 4-pyridyl | CC(C)(C)C(N)(O)Cc1ccncc1 | CC(C)(C)C(N)=Cc1ccncc1 + O | 0.404 |
| fluoromethyl | CC(C)(C)C(N)(O)CCF | CC(C)(C)C(N)=CCF + O | 0.465 |
| dimethylamino | CN(C)CC(N)(O)C(C)(C)C | CN(C)C=C(N)C(C)(C)C + O | 0.418 |